Electron affinities of radicals, computed (gas phase, 298.15 K, ±0.02 eV)

| radical | anion | electron affinity (eV) |
| --- | --- | --- |
| N#CC1=NC=N[N]1 | N#Cc1ncn[n-]1 | 4.301 |
| CC1CC2CC[N]CC12 | CC1CC2CC[N-]CC12 | 0.828 |
| Cc1ccc([O])c(C)c1 | Cc1ccc([O-])c(C)c1 | 2.079 |